## Calculated reaction enthalpies from bond strengths (gas phase, 298.15 K, bond dissociation enthalpies in kJ/mol, machine-learned potential, ±2 kJ/mol)

N#Cc1nc(C=O)c[nH]1 + Cl (hydrogen chloride) → N#Cc1nc(C=O)c(Cl)[nH]1 + [H][H] (hydrogen): ΔH 85.6 kJ/mol
  broken: C-H in N#Cc1nc(C=O)c[nH]1 511.7, Cl-H in Cl (hydrogen chloride) 431.1
  formed: C-Cl in N#Cc1nc(C=O)c(Cl)[nH]1 421.8, H-H in [H][H] (hydrogen) 435.4

N#Cc1nc(CN)c[nH]1 + O (water) → NO (hydroxylamine) + Cc1c[nH]c(C#N)n1: ΔH 161.6 kJ/mol
  broken: N-C in N#Cc1nc(CN)c[nH]1 316.4, O-H in O (water) 496.4
  formed: N-O in NO (hydroxylamine) 265.9, C-H in Cc1c[nH]c(C#N)n1 385.3

N#Cc1nc(Cc2ccccc2)c[nH]1 + C (methane) → Cc1ccccc1 (toluene) + Cc1c[nH]c(C#N)n1: ΔH 8.7 kJ/mol
  broken: C-C in N#Cc1nc(Cc2ccccc2)c[nH]1 387.1, C-H in C (methane) 438.0
  formed: C-C in Cc1ccccc1 (toluene) 431.1, C-H in Cc1c[nH]c(C#N)n1 385.3